**Computed conformers of OC(O)(CBr)c1ccc(Cl)cc1 (gas phase, atoms numbered as in the SMILES, hydrogens last, machine-learned potential, ±0.1 kcal/mol)**

conformer	shape	ΔE (kcal/mol)
1	H13-O1-C2-O3 67°; O1-C2-O3-H14 56°; O1-C2-C4-Br5 55°; O1-C2-C6-C7 -159°	0.00
2	H13-O1-C2-O3 73°; O1-C2-O3-H14 -73°; O1-C2-C4-Br5 62°; O1-C2-C6-C7 -151°	0.77
3	H13-O1-C2-O3 62°; O1-C2-O3-H14 65°; O1-C2-C4-Br5 -59°; O1-C2-C6-C7 19°	2.20
4	H13-O1-C2-O3 40°; O1-C2-O3-H14 -156°; O1-C2-C4-Br5 175°; O1-C2-C6-C7 -133°	3.62
5	H13-O1-C2-O3 -76°; O1-C2-O3-H14 79°; O1-C2-C4-Br5 -64°; O1-C2-C6-C7 -159°	4.35